Conformers of CO[C@H](O)C(=O)CSC, calculated (isolated molecules, atoms numbered as in the SMILES, hydrogens last, ±0.4 kJ/mol)

conformer: shape | ΔE (kJ/mol)
1: C1-O2-C3-O4 56°; O2-C3-O4-H14 -111°; O2-C3-C5-O6 117°; C3-C5-C7-S8 -84°; C5-C7-S8-C9 -70°; hydrogen bond O4-H···O6 2.01 Å | 0.00
2: C1-O2-C3-O4 -63°; O2-C3-O4-H14 -98°; O2-C3-C5-O6 115°; C3-C5-C7-S8 -177°; C5-C7-S8-C9 -69°; hydrogen bond O4-H···O6 2.04 Å | 4.30
3: C1-O2-C3-O4 -63°; O2-C3-O4-H14 -101°; O2-C3-C5-O6 119°; C3-C5-C7-S8 180°; C5-C7-S8-C9 66°; hydrogen bond O4-H···O6 2.04 Å | 4.65
4: C1-O2-C3-O4 52°; O2-C3-O4-H14 -117°; O2-C3-C5-O6 124°; C3-C5-C7-S8 101°; C5-C7-S8-C9 71°; hydrogen bond O4-H···O6 2.00 Å | 6.23
5: C1-O2-C3-O4 -64°; O2-C3-O4-H14 -97°; O2-C3-C5-O6 114°; C3-C5-C7-S8 -65°; C5-C7-S8-C9 179°; hydrogen bond O4-H···O6 2.05 Å | 7.48